# Geometry and vibrations, computed (isolated molecules, Å, at the energy minimum)

## Nc1cccc(/C=C/CCO)c1, C10H13NO

Vibrational wavenumbers, cm⁻¹: 17, 57, 80, 118, 171, 220, 248, 279, 305, 325, 350, 391, 447, 453, 503, 533, 590, 632, 645, 697, 778, 789, 827, 872, 882, 892, 928, 953, 982, 997, 1012, 1022, 1090, 1094, 1130, 1138, 1188, 1201, 1209, 1225, 1306, 1329, 1331, 1348, 1353, 1374, 1381, 1430, 1478, 1492, 1520, 1537, 1638, 1653, 1668, 1704, 3004, 3036, 3092, 3106, 3134, 3145, 3159, 3175, 3191, 3207, 3568, 3671, 3800
Zero-point energy: 556.8 kJ/mol
Entropy at 298.15 K (vibrations below 60 cm^-1 counted as 60): 450.7 J/(mol K)
Rotational constants (GHz): 2.177, 0.385, 0.353

25
Nc1cccc(/C=C/CCO)c1
N -0.045 0.578 -4.243
C 0.334 0.857 -2.929
C 1.046 2.017 -2.624
C 1.470 2.247 -1.320
C 1.195 1.340 -0.308
C 0.478 0.174 -0.596
C 0.140 -0.826 0.425
C 0.288 -0.695 1.750
C -0.123 -1.737 2.740
C -1.388 -1.315 3.482
O -2.497 -1.199 2.611
C 0.062 -0.055 -1.908
H -0.839 -0.035 -4.325
H -0.151 1.392 -4.824
H 1.273 2.729 -3.406
H 2.025 3.147 -1.097
H 1.547 1.534 0.695
H -0.269 -1.759 0.048
H 0.674 0.233 2.158
H -0.312 -2.685 2.234
H 0.672 -1.897 3.473
H -1.661 -2.066 4.220
H -1.210 -0.372 4.010
H -2.226 -0.645 1.874
H -0.484 -0.962 -2.139

## Nc1cccc(/C=C\CS)c1, C9H11NS

Vibrational wavenumbers, cm⁻¹: 33, 62, 128, 146, 212, 226, 266, 284, 302, 399, 428, 470, 484, 536, 578, 630, 660, 697, 716, 754, 770, 812, 846, 889, 897, 957, 983, 995, 1008, 1013, 1049, 1095, 1134, 1180, 1186, 1203, 1275, 1278, 1301, 1345, 1353, 1439, 1490, 1499, 1532, 1634, 1653, 1668, 1689, 2704, 3071, 3136, 3150, 3174, 3175, 3178, 3186, 3202, 3569, 3672
Zero-point energy: 468.9 kJ/mol
Entropy at 298.15 K (vibrations below 60 cm^-1 counted as 60): 431.7 J/(mol K)
Rotational constants (GHz): 1.593, 0.572, 0.435

22
Nc1cccc(/C=C\CS)c1
N -2.474 -0.069 1.717
C -1.837 0.232 0.512
C -2.584 0.526 -0.629
C -1.940 0.785 -1.831
C -0.556 0.745 -1.917
C 0.208 0.429 -0.788
C 1.674 0.401 -0.922
C 2.551 -0.410 -0.312
C 2.226 -1.507 0.641
S 2.705 -1.092 2.355
C -0.445 0.190 0.423
H -1.906 0.072 2.535
H -3.381 0.352 1.823
H -3.664 0.559 -0.569
H -2.527 1.025 -2.707
H -0.061 0.950 -2.856
H 2.077 1.114 -1.632
H 3.603 -0.270 -0.527
H 1.177 -1.781 0.606
H 2.821 -2.391 0.412
H 2.208 0.149 2.348
H 0.126 -0.009 1.320

## O=C(O)C/C=C\c1cccc(C(F)(F)F)c1, C11H9F3O2

Vibrational wavenumbers, cm⁻¹: 8, 26, 41, 65, 100, 123, 133, 195, 222, 287, 329, 345, 394, 406, 450, 473, 480, 530, 574, 588, 610, 636, 663, 700, 720, 741, 762, 776, 828, 878, 912, 925, 956, 965, 999, 1015, 1019, 1040, 1097, 1125, 1161, 1177, 1195, 1210, 1217, 1241, 1271, 1308, 1332, 1354, 1362, 1384, 1430, 1474, 1490, 1531, 1638, 1658, 1697, 1813, 3073, 3148, 3154, 3182, 3189, 3193, 3205, 3219, 3769
Zero-point energy: 479.8 kJ/mol
Entropy at 298.15 K (vibrations below 60 cm^-1 counted as 60): 503.2 J/(mol K)
Rotational constants (GHz): 1.497, 0.210, 0.194

25
O=C(O)C/C=C\c1cccc(C(F)(F)F)c1
O -2.682 2.484 0.635
C -2.002 2.978 -0.225
O -1.907 4.310 -0.403
C -1.133 2.223 -1.199
C 0.309 2.300 -0.780
C 1.023 1.322 -0.209
C 0.569 -0.026 0.169
C -0.685 -0.276 0.738
C -1.059 -1.570 1.082
C -0.192 -2.636 0.873
C 1.063 -2.388 0.329
C 2.009 -3.521 0.066
F 1.725 -4.599 0.804
F 3.278 -3.183 0.326
F 1.972 -3.908 -1.219
C 1.445 -1.098 -0.014
H -2.452 4.717 0.282
H -1.482 1.196 -1.238
H -1.243 2.682 -2.181
H 0.808 3.238 -0.986
H 2.075 1.520 -0.033
H -1.363 0.542 0.939
H -2.028 -1.744 1.525
H -0.477 -3.641 1.145
H 2.429 -0.923 -0.427

## O=C(O)C/C=C/c1cccc(Cl)c1, C10H9ClO2

Vibrational wavenumbers, cm⁻¹: 19, 33, 52, 81, 129, 187, 200, 259, 294, 304, 405, 431, 445, 496, 526, 559, 635, 638, 665, 694, 718, 788, 824, 872, 902, 918, 919, 969, 988, 997, 1014, 1103, 1111, 1126, 1157, 1188, 1213, 1236, 1292, 1305, 1328, 1342, 1346, 1416, 1453, 1461, 1518, 1617, 1643, 1715, 1819, 3031, 3107, 3141, 3182, 3191, 3194, 3205, 3218, 3770
Zero-point energy: 439.0 kJ/mol
Entropy at 298.15 K (vibrations below 60 cm^-1 counted as 60): 465.8 J/(mol K)
Rotational constants (GHz): 2.161, 0.226, 0.208

22
O=C(O)C/C=C/c1cccc(Cl)c1
O 2.435 0.898 -2.912
C 1.331 0.999 -3.374
O 1.075 1.667 -4.517
C 0.075 0.393 -2.803
C 0.252 -0.065 -1.393
C -0.595 0.257 -0.412
C -0.488 -0.171 0.989
C 0.683 -0.716 1.527
C 0.725 -1.125 2.851
C -0.391 -0.997 3.673
C -1.544 -0.442 3.141
Cl -2.943 -0.257 4.145
C -1.603 -0.028 1.817
H 1.924 1.997 -4.835
H -0.176 -0.448 -3.457
H -0.739 1.110 -2.897
H 1.116 -0.688 -1.198
H -1.457 0.872 -0.649
H 1.568 -0.804 0.913
H 1.637 -1.542 3.255
H -0.367 -1.310 4.706
H -2.518 0.399 1.431

## O=C(O)C/C=C\c1cccc(Cl)c1, C10H9ClO2

Vibrational wavenumbers, cm⁻¹: 29, 41, 65, 111, 130, 184, 230, 239, 340, 408, 416, 451, 460, 469, 553, 576, 628, 660, 698, 737, 742, 766, 812, 868, 906, 912, 940, 962, 999, 1009, 1014, 1040, 1108, 1124, 1160, 1191, 1220, 1240, 1267, 1307, 1320, 1341, 1383, 1426, 1458, 1488, 1517, 1614, 1643, 1696, 1814, 3072, 3148, 3153, 3180, 3193, 3196, 3207, 3217, 3770
Zero-point energy: 441.7 kJ/mol
Entropy at 298.15 K (vibrations below 60 cm^-1 counted as 60): 456.2 J/(mol K)
Rotational constants (GHz): 2.063, 0.289, 0.260

22
O=C(O)C/C=C\c1cccc(Cl)c1
O 2.749 -0.202 -1.541
C 2.188 0.803 -1.894
O 2.851 1.880 -2.360
C 0.702 1.043 -1.843
C 0.349 1.892 -0.654
C -0.240 1.472 0.473
C -0.642 0.101 0.825
C 0.138 -1.022 0.532
C -0.299 -2.292 0.895
C -1.506 -2.468 1.560
C -2.266 -1.347 1.865
Cl -3.767 -1.540 2.708
C -1.847 -0.074 1.515
H 3.790 1.663 -2.317
H 0.205 0.078 -1.804
H 0.410 1.567 -2.753
H 0.579 2.946 -0.744
H -0.491 2.229 1.208
H 1.095 -0.908 0.044
H 0.313 -3.152 0.667
H -1.851 -3.449 1.849
H -2.460 0.780 1.769

## O=C(O)c1cccc(/C=C\CC2CC2)c1, C13H14O2

Vibrational wavenumbers, cm⁻¹: 17, 36, 50, 62, 96, 133, 162, 202, 219, 293, 362, 370, 383, 428, 433, 486, 518, 543, 604, 640, 672, 700, 726, 739, 778, 789, 816, 834, 846, 902, 908, 945, 958, 966, 987, 1004, 1012, 1017, 1035, 1054, 1076, 1112, 1120, 1136, 1148, 1183, 1193, 1202, 1226, 1238, 1262, 1284, 1314, 1315, 1345, 1385, 1419, 1446, 1473, 1476, 1482, 1518, 1519, 1627, 1654, 1695, 1797, 3020, 3081, 3136, 3140, 3145, 3155, 3159, 3177, 3199, 3211, 3224, 3227, 3240, 3781
Zero-point energy: 629.6 kJ/mol
Entropy at 298.15 K (vibrations below 60 cm^-1 counted as 60): 495.4 J/(mol K)
Rotational constants (GHz): 0.867, 0.337, 0.283

29
O=C(O)c1cccc(/C=C\CC2CC2)c1
O 1.550 3.189 -1.255
C 2.353 2.295 -1.361
O 3.403 2.370 -2.206
C 2.306 1.019 -0.608
C 3.258 0.020 -0.797
C 3.171 -1.150 -0.052
C 2.142 -1.318 0.864
C 1.165 -0.332 1.047
C 0.087 -0.558 2.025
C -1.205 -0.236 1.885
C -1.876 0.364 0.686
C -3.119 -0.409 0.318
C -3.575 -0.421 -1.111
C -2.965 -1.657 -0.502
C 1.272 0.847 0.310
H 3.327 3.229 -2.639
H 4.055 0.164 -1.511
H 3.908 -1.929 -0.184
H 2.080 -2.231 1.442
H 0.386 -1.070 2.933
H -1.866 -0.482 2.710
H -2.138 1.407 0.885
H -1.198 0.368 -0.169
H -3.896 -0.423 1.071
H -4.635 -0.428 -1.311
H -2.981 0.133 -1.824
H -1.962 -1.921 -0.803
H -3.615 -2.494 -0.298
H 0.569 1.655 0.453